# Conformers (computed, gas phase, atoms numbered as in the SMILES, hydrogens last, ±0.4 kJ/mol)

## COC(=O)/C(C)=C/S(C)(=O)=O

{"conformer": "1", "shape": "C1-O2-C3-O4 1°; O2-C3-C5-C6 179°; C5-C7-S8-C9 75°", "delta_e_kj_per_mol": 0.0}
{"conformer": "2", "shape": "C1-O2-C3-O4 -1°; O2-C3-C5-C6 6°; C5-C7-S8-C9 92°", "delta_e_kj_per_mol": 1.4}
{"conformer": "3", "shape": "C1-O2-C3-O4 0°; O2-C3-C5-C6 -1°; C5-C7-S8-C9 -76°", "delta_e_kj_per_mol": 1.5}
{"conformer": "4", "shape": "C1-O2-C3-O4 1°; O2-C3-C5-C6 1°; C5-C7-S8-C9 180°", "delta_e_kj_per_mol": 1.5}
{"conformer": "5", "shape": "C1-O2-C3-O4 0°; O2-C3-C5-C6 180°; C5-C7-S8-C9 180°", "delta_e_kj_per_mol": 2.5}

## COCC#CCC(C)=O

{"conformer": "1", "shape": "C1-O2-C3-C4 67°; C5-C6-C7-C8 44°", "delta_e_kj_per_mol": 0.0}
{"conformer": "2", "shape": "C1-O2-C3-C4 -67°; C5-C6-C7-C8 38°", "delta_e_kj_per_mol": 0.3}
{"conformer": "3", "shape": "C1-O2-C3-C4 67°; C5-C6-C7-C8 47°", "delta_e_kj_per_mol": 0.4}
{"conformer": "4", "shape": "C1-O2-C3-C4 -67°; C5-C6-C7-C8 43°", "delta_e_kj_per_mol": 0.4}
{"conformer": "5", "shape": "C1-O2-C3-C4 -66°; C5-C6-C7-C8 -39°", "delta_e_kj_per_mol": 0.7}

## C=Cc1cc(O)ccn1

{"conformer": "1", "shape": "C1-C2-C3-C4 179°; C4-C5-O6-H14 179°", "delta_e_kj_per_mol": 0.0}
{"conformer": "2", "shape": "C1-C2-C3-C4 -179°; C4-C5-O6-H14 0°", "delta_e_kj_per_mol": 0.1}
{"conformer": "3", "shape": "C1-C2-C3-C4 4°; C4-C5-O6-H14 0°", "delta_e_kj_per_mol": 3.0}
{"conformer": "4", "shape": "C1-C2-C3-C4 2°; C4-C5-O6-H14 -180°", "delta_e_kj_per_mol": 3.1}

## C=C(CO/C=C/OC(C)=O)NC(C)=O

{"conformer": "1", "shape": "C1-C2-C3-O4 135°; C2-C3-O4-C5 178°; C3-O4-C5-C6 1°; C5-C6-O7-C8 177°; C6-O7-C8-C9 179°", "delta_e_kj_per_mol": 0.0}
{"conformer": "2", "shape": "C1-C2-C3-O4 -134°; C2-C3-O4-C5 66°; C3-O4-C5-C6 -147°; C5-C6-O7-C8 -170°; C6-O7-C8-C9 179°", "delta_e_kj_per_mol": 2.3}
{"conformer": "3", "shape": "C1-C2-C3-O4 136°; C2-C3-O4-C5 -65°; C3-O4-C5-C6 143°; C5-C6-O7-C8 163°; C6-O7-C8-C9 178°", "delta_e_kj_per_mol": 2.6}
{"conformer": "4", "shape": "C1-C2-C3-O4 138°; C2-C3-O4-C5 171°; C3-O4-C5-C6 147°; C5-C6-O7-C8 -179°; C6-O7-C8-C9 -179°", "delta_e_kj_per_mol": 7.3}
{"conformer": "5", "shape": "C1-C2-C3-O4 -146°; C2-C3-O4-C5 74°; C3-O4-C5-C6 -5°; C5-C6-O7-C8 27°; C6-O7-C8-C9 178°", "delta_e_kj_per_mol": 11.2}

## CCCC(=O)Cc1cccs1

{"conformer": "1", "shape": "C1-C2-C3-C4 69°; C2-C3-C4-O5 24°; C3-C4-C6-C7 75°; C4-C6-C7-C8 60°", "delta_e_kj_per_mol": 0.0}
{"conformer": "2", "shape": "C1-C2-C3-C4 70°; C2-C3-C4-O5 18°; C3-C4-C6-C7 78°; C4-C6-C7-C8 61°", "delta_e_kj_per_mol": 0.1}
{"conformer": "3", "shape": "C1-C2-C3-C4 70°; C2-C3-C4-O5 13°; C3-C4-C6-C7 -48°; C4-C6-C7-C8 106°", "delta_e_kj_per_mol": 1.4}
{"conformer": "4", "shape": "C1-C2-C3-C4 180°; C2-C3-C4-O5 3°; C3-C4-C6-C7 -50°; C4-C6-C7-C8 107°", "delta_e_kj_per_mol": 1.7}
{"conformer": "5", "shape": "C1-C2-C3-C4 -179°; C2-C3-C4-O5 10°; C3-C4-C6-C7 76°; C4-C6-C7-C8 61°", "delta_e_kj_per_mol": 1.7}

## CC[C@@]1(/C=N\OCO)CSC[C@@H](/C=N\O)C1

{"conformer": "1", "shape": "C1-C2-C3-C4 52°; C2-C3-C4-N5 62°; C4-N5-O6-C7 -177°; N5-O6-C7-O8 70°; O6-C7-O8-H25 -70°; C2 on C3 equatorial; C4 on C3 axial; C13 on C12 equatorial", "delta_e_kj_per_mol": 0.0}
{"conformer": "2", "shape": "C1-C2-C3-C4 51°; C2-C3-C4-N5 61°; C4-N5-O6-C7 171°; N5-O6-C7-O8 -73°; O6-C7-O8-H25 68°; C2 on C3 equatorial; C4 on C3 axial; C13 on C12 equatorial", "delta_e_kj_per_mol": 0.2}
{"conformer": "3", "shape": "C1-C2-C3-C4 -179°; C2-C3-C4-N5 -76°; C4-N5-O6-C7 -169°; N5-O6-C7-O8 72°; O6-C7-O8-H25 -73°; C2 on C3 equatorial; C4 on C3 axial; C13 on C12 equatorial", "delta_e_kj_per_mol": 7.3}
{"conformer": "4", "shape": "C1-C2-C3-C4 53°; C2-C3-C4-N5 61°; C4-N5-O6-C7 173°; N5-O6-C7-O8 -73°; O6-C7-O8-H25 68°; C2 on C3 equatorial; C4 on C3 axial; C13 on C12 equatorial", "delta_e_kj_per_mol": 9.3}
{"conformer": "5", "shape": "C1-C2-C3-C4 -54°; C2-C3-C4-N5 -66°; C4-N5-O6-C7 178°; N5-O6-C7-O8 167°; O6-C7-O8-H25 -69°; C2 on C3 equatorial; C4 on C3 axial; C13 on C12 equatorial", "delta_e_kj_per_mol": 11.1}